## Computed bond strengths of CC(=O)OC(C)CCO (isolated molecules, 298.15 K, ±0.5 kcal/mol)

| bond | radicals formed | bond dissociation enthalpy (kcal/mol) |
| --- | --- | --- |
| O-H | CC(=O)OC(C)CC[O] + [H] | 107.8 |
| C-H | [CH2]C(CCO)OC(C)=O + [H] | 103.2 |
| C-O | C[C]=O + CC([O])CCO | 102.5 |
| C-H | CC(=O)OC(C)[CH]CO + [H] | 100.2 |
| C-H | C[C](CCO)OC(C)=O + [H] | 99.9 |
| C-H | [CH2]C(=O)OC(C)CCO + [H] | 98.6 |
| C-O | [CH2]CC(C)OC(C)=O + [OH] | 97.3 |
| C-H | CC(=O)OC(C)C[CH]O + [H] | 95.9 |
| C-C | [CH3] + CC(CCO)O[C]=O | 94.8 |
| C-O | CC([O])=O + C[CH]CCO | 93.3 |
| C-C | CC(=O)O[CH]CCO + [CH3] | 92.6 |
| C-C | C[CH]OC(C)=O + [CH2]CO | 92.3 |
| C-C | [CH2]C(C)OC(C)=O + [CH2]O | 90.6 |